**Calculated reaction enthalpies from bond strengths (isolated molecules, 298.15 K, bond dissociation enthalpies in kJ/mol, machine-learned potential, ±3 kJ/mol)**

O=C(NCc1ccccc1)OCS + CCl (chloromethane) → CNC(=O)OCS + ClCc1ccccc1 (chloromethylbenzene); broken N-C in O=C(NCc1ccccc1)OCS 354.3, C-Cl in CCl (chloromethane) 349.7; formed N-C in CNC(=O)OCS 401.1, C-Cl in ClCc1ccccc1 (chloromethylbenzene) 299.6; ΔH 704.0 - 700.7 = 3.3 kJ/mol